Heats of reaction (calculated, gas phase, 298.15 K, machine-learned potential, ±2 kJ/mol):

reaction: type | ΔH (kJ/mol) | Gibbs energy of reaction (kJ/mol)
Fc1ccc(C2CC2)s1 + chlorine, ClCl = Fc1sc(C2CC2)cc1Cl + hydrogen chloride, Cl: chlorination of the aromatic ring | -108.7 | -107.0
Fc1ccc(C2CC2)s1 + hydrogen, [H][H] = CCCc1ccc(F)s1: opening of the three-membered ring with hydrogen | -152.0 | -119.3
CC(=S)Br + chlorine, ClCl = S=C(Br)CCl + hydrogen chloride, Cl: chlorination of a saturated carbon | -97.5 | -95.7
CC(=S)Br + methane, C = ethane, CC + S=CBr: exchange of groups with methane | 36.7 | 34.1
cyclopropylbenzene, c1ccc(C2CC2)cc1 + chlorine, ClCl = Clc1cccc(C2CC2)c1 + hydrogen chloride, Cl: chlorination of the aromatic ring | -124.8 | -122.9
cyclopropylbenzene, c1ccc(C2CC2)cc1 + hydrogen, [H][H] = isopropylbenzene, CC(C)c1ccccc1: opening of the three-membered ring with hydrogen | -153.0 | -120.1
CP(C)C1CC(=O)N1 + chlorine, ClCl = CP(C)C1NC(=O)C1Cl + hydrogen chloride, Cl: chlorination of a saturated carbon | -110.6 | -107.8
CP(C)C1CC(=O)N1 + chlorine, ClCl = CP(CCl)C1CC(=O)N1 + hydrogen chloride, Cl: chlorination of a saturated carbon | -112.4 | -109.2
CN(C)c1cc(O)no1 + nitric acid, O[N+](=O)[O-] = CN(C)c1onc(O)c1[N+](=O)[O-] + water, O: nitration of the aromatic ring with nitric acid | -114.8 | -107.1
CN(C)c1cc(O)no1 + chlorine, ClCl = CN(CCl)c1cc(O)no1 + hydrogen chloride, Cl: chlorination of a saturated carbon | -131.3 | -127.9
NCc1nnc[nH]1 + chlorine, ClCl = NCc1nnc(Cl)[nH]1 + hydrogen chloride, Cl: chlorination of the aromatic ring | -109.5 | -107.7
NCc1nnc[nH]1 + chlorine, ClCl = NC(Cl)c1nnc[nH]1 + hydrogen chloride, Cl: chlorination of a saturated carbon | -122.8 | -119.8
CCc1nc(F)cs1 + chlorine, ClCl = CCc1nc(F)c(Cl)s1 + hydrogen chloride, Cl: chlorination of the aromatic ring | -95.0 | -93.5
NCC(N)=O + methane, C = acetamide, CC(N)=O + methylamine, CN: exchange of groups with methane | 25.7 | 12.6
NCC(N)=O + chlorine, ClCl = NC(=O)C(N)Cl + hydrogen chloride, Cl: chlorination of a saturated carbon | -131.1 | -128.3
ON=CC1(F)CCCC1 + chlorine, ClCl = ON=CC1(F)CCCC1Cl + hydrogen chloride, Cl: chlorination of a saturated carbon | -123.6 | -120.8
ON=CC1(F)CCCC1 + hydrogen, [H][H] = ONCC1(F)CCCC1: hydrogenation of the C=N bond | -67.2 | -30.9
C=COCCl + water, O = CC(O)OCCl: addition of water to the C=C bond | -78.4 | -33.3
C=COCCl + hydrogen bromide, Br = ClCOCCBr: addition of hydrogen bromide to the C=C bond | -60.0 | -19.5
CC(N)(F)C#N + methane, C = acetonitrile, CC#N + CC(N)F: exchange of groups with methane | -12.7 | -18.3
CC(N)(F)C#N + chlorine, ClCl = N#CC(N)(F)CCl + hydrogen chloride, Cl: chlorination of a saturated carbon | -103.8 | -101.5
O=Cn1cccn1 + methanol, CO = COC(O)n1cccn1: addition of methanol to the carbonyl group | -23.8 | 28.5
O=Cn1cccn1 + nitric acid, O[N+](=O)[O-] = O=Cn1cc([N+](=O)[O-])cn1 + water, O: nitration of the aromatic ring with nitric acid | -104.4 | -99.7